## Geometry (computed, gas phase, Å, at the energy minimum)

### C/C(=C\[N+](=O)[O-])C(C)(C)C, C7H13NO2

23
C/C(=C\[N+](=O)[O-])C(C)(C)C
H 2.040 0.136 1.267
H 2.000 0.508 -0.969
H -1.256 1.666 1.915
C 0.013 -0.235 -0.655
H -2.149 0.956 0.575
C -1.173 1.328 0.882
O 0.642 -1.273 -3.229
C 1.142 -0.022 -1.340
H -1.402 -1.383 1.399
H 1.084 1.147 2.347
N 1.363 -0.427 -2.715
H -1.012 -2.008 -1.277
H -2.062 -0.767 -0.593
H -0.528 -0.603 2.714
H 0.319 -1.710 1.629
O 2.302 0.122 -3.283
C 1.221 0.854 1.306
H -1.410 -0.603 -2.230
C -1.192 -0.936 -1.219
H -0.922 2.188 0.261
H 1.510 1.745 0.749
C -0.082 0.254 0.785
C -0.449 -0.938 1.680

Rotational constants (GHz): 2.390, 0.793, 0.692

### C/C(=C\[N+](=O)[O-])C(C)C, C6H11NO2

20
C/C(=C\[N+](=O)[O-])C(C)C
O 0.171 0.594 3.274
H -0.640 1.159 -1.285
N -0.541 1.331 2.603
H -2.069 -0.848 -1.089
H 1.690 -0.803 -1.518
H -1.169 -0.860 -2.609
C 1.201 0.155 -1.693
H 0.126 -1.414 1.933
C 0.673 -1.010 1.086
H 1.853 0.944 -1.322
C -0.171 0.209 -1.022
H -0.661 -1.896 -1.281
C -0.562 1.191 1.163
O -1.259 2.212 3.063
H -1.088 2.011 0.704
C -1.073 -0.917 -1.525
H 1.651 -0.713 1.462
H 1.091 0.280 -2.770
H 0.812 -1.791 0.342
C -0.035 0.166 0.483

Rotational constants (GHz): 3.280, 0.865, 0.803

### C/C(=C/[N+](=O)[O-])[S@](C)=O, C4H7NO3S

16
C/C(=C/[N+](=O)[O-])[S@](C)=O
N -1.291 -0.345 -1.953
C -0.020 -0.628 0.114
H -0.054 2.930 0.901
S -0.836 0.727 1.012
H 0.097 -1.887 -1.612
C 0.248 2.025 0.380
H 1.417 -2.184 0.373
O -0.441 0.530 2.422
C -0.321 -1.021 -1.125
H 1.734 -0.709 1.318
H 0.116 2.134 -0.692
H 1.271 1.768 0.646
H 0.465 -1.789 1.827
O -1.683 0.765 -1.602
O -1.662 -0.935 -2.957
C 0.961 -1.382 0.948

Rotational constants (GHz): 2.478, 1.007, 0.817